Geometry (computed, gas phase, Å, at the energy minimum):

37
C13H19N3O2
C -0.2377 -0.4943 0.6771
H 3.5486 2.4623 -0.3334
O -2.3848 -1.1126 2.3920
H -1.2247 2.6906 -0.1261
H 0.0030 2.1169 0.9718
C 2.0927 0.4167 0.0709
H -2.0362 0.5585 0.3046
C 3.0492 2.3263 -1.2935
H 3.7863 1.9784 -2.0152
C -1.0273 0.5504 -0.1077
C 2.3839 3.6330 -1.6948
H 2.1673 3.6336 -2.7728
N -3.9334 -5.0836 1.6797
H -0.1584 -0.1428 1.7084
C -2.0038 -1.9396 1.5791
C -2.6695 -3.2528 1.4817
H -0.7558 -2.4779 0.0670
H -2.9091 -6.0783 0.1010
H 1.8037 0.7087 -2.0133
H 0.5124 4.3108 -1.1326
N 1.1771 3.5918 -0.8791
C 0.6186 2.2530 -1.0764
C 1.1561 -0.7871 0.1414
C -0.4274 1.9520 -0.0182
H 1.0692 -1.2275 -0.8593
H 1.6000 -1.5501 0.7841
H 3.1161 0.0398 0.0035
H -1.1086 0.2338 -1.1531
H -4.2598 -3.3765 2.9741
C -3.0631 -5.2275 0.7398
C 1.8747 1.3389 -1.1236
N -0.9712 -1.7519 0.7287
O -2.2497 -4.1661 0.5465
H 0.1271 2.1774 -2.0597
C -3.6923 -3.8075 2.1708
H 2.9830 4.5117 -1.4629
H 2.0440 0.9915 0.9996

Structure: O=C(N[C@H]1CC[C@@H]2CCN[C@@H]2CC1)c1cnco1

16
C4H10S2
H 2.8978 0.5693 -0.1874
H -1.6061 -1.3933 -0.6791
H -1.5480 0.9640 1.3544
S 2.4747 -0.3537 0.6827
H -2.2097 0.2456 -0.9544
H -1.0013 -0.6875 1.6896
S 0.2120 1.7864 -0.8253
C -0.2103 0.1503 -0.1272
H -1.0142 -0.4536 -2.0550
H 1.2398 -0.9740 -1.2707
H 0.0927 0.6760 1.9519
C -1.3294 -0.3925 -1.0133
C -0.6954 0.2894 1.3080
C 0.9779 -0.8124 -0.2272
H 0.6794 -1.7746 0.1954
H 1.0402 2.1605 0.1575

Structure: CC(C)(S)CS

43
C15H20F3N3O2
C 1.0230 5.3640 -1.7074
H 0.3933 -2.7155 -0.5124
C 0.8973 2.7837 -2.3367
H 0.8288 -0.4603 -0.2255
C 0.8701 1.3401 -2.6962
C -0.3038 -0.0262 1.5393
C 1.3389 -4.1346 1.3360
H -1.7639 0.1608 3.1076
H 1.5190 -2.1293 1.8924
H -1.1178 5.1853 -1.5247
C 2.1121 3.4747 -2.3014
O -1.1796 -0.5578 -0.6667
C -0.1037 -0.7961 0.2383
C -1.0373 0.6123 -1.4407
H -0.6018 0.9903 1.2795
N 0.0757 0.4202 -2.3517
H -1.0820 -2.6718 0.4272
C -0.2404 -2.9561 2.8370
F 2.2561 -4.0008 0.3390
F 2.0159 -4.6015 2.4199
H -1.5081 -1.9174 4.1919
N -0.2597 3.3879 -2.0558
H 0.6496 0.0665 2.0613
O 1.9148 1.0359 -3.5078
H 0.2641 -3.4948 3.6386
H -2.4658 -0.0715 -2.8677
H -2.1645 -1.0705 1.9276
H -1.1034 -3.5565 2.5336
H 0.6272 -4.9042 1.0318
C -1.3375 -0.6289 2.4885
C -0.7615 -1.6656 3.4367
H -0.8687 1.4709 -0.7849
C -0.1867 4.6806 -1.7445
N 2.1821 4.7653 -1.9807
F 0.2951 -1.0616 4.1327
H -3.1595 0.8426 -1.5168
C -2.3243 0.7853 -2.2123
H 3.0366 2.9686 -2.5358
C 0.6952 -2.8017 1.6375
H -2.2816 1.6964 -2.8029
C -0.0520 -2.3088 0.3947
H 1.8500 0.0851 -3.6629
H 1.0586 6.4150 -1.4555

Structure: C[C@H](/N=C(/O)c1cnccn1)O[C@H]1CC[C@H](F)C[C@@H](C(F)F)C1

43
C15H20F3N3O2
H -3.2738 -0.7470 -2.5048
C -0.7389 -1.3312 0.4996
F 1.8168 -3.2589 3.5462
O 1.1418 -0.1729 -3.5769
N -0.6595 -0.4750 -2.2490
H 2.2844 -0.9556 3.2159
H -1.7629 -2.7882 1.6653
C 0.5810 -0.0041 2.3165
H 2.2839 1.3448 2.0796
C 1.7612 2.2578 -2.4694
C -0.3109 3.8016 -1.8619
F 1.5531 0.8086 0.3114
C -0.7608 -0.3015 1.6345
H 1.1884 5.3309 -1.6368
H 0.0851 -4.3044 2.1263
C 1.5338 -1.1949 2.4614
H 1.1558 -3.4508 1.0286
H -1.4721 -0.6508 2.3853
C -2.9880 0.1583 -1.9729
C 0.3327 -3.3177 1.7348
H -1.1485 4.4426 -1.6228
H 0.3669 0.3821 3.3164
O -1.8515 -1.1168 -0.3612
N -0.5867 2.5284 -2.1422
H -2.9027 0.9844 -2.6743
C 0.8557 -2.4856 2.8866
F 0.5805 2.2576 1.6197
H -1.1054 -3.3904 0.1563
C 0.9872 4.2952 -1.8743
C 0.4577 1.7534 -2.4389
C 0.2141 0.3122 -2.7127
H 0.0694 -2.2873 3.6205
C -0.8865 -2.7538 1.0129
H -3.7492 0.3909 -1.2309
C -1.6634 -0.0656 -1.2838
H 2.5899 1.6138 -2.7232
H 0.9383 -1.1122 -3.6672
H 2.0658 -1.3724 1.5246
H -1.3555 0.8387 -0.7542
H 0.1828 -1.2450 -0.0841
H -1.1651 0.6372 1.2575
N 2.0341 3.5276 -2.1812
C 1.3210 1.1161 1.6227

Structure: C[C@H](/N=C(/O)c1cnccn1)O[C@@H]1CC[C@@H](F)C[C@@H](C(F)F)C1

30
C11H8N6O3S2
C -2.7110 1.4536 -1.5011
O -2.1729 2.5359 -2.1848
C 1.3754 -0.8209 2.0183
C -1.7714 0.9258 -0.4746
C 2.3424 -2.3782 3.3668
C -1.4804 -0.4450 -3.1615
O -3.6817 0.7678 -3.8317
H -0.2382 2.3181 -0.8229
C 0.4248 0.8760 0.6543
S 0.5605 -0.7344 -4.2536
H -3.7013 1.6573 -1.0724
N 0.3402 -1.6210 -2.8686
N 1.3873 -2.0927 2.5150
H 4.0798 0.5462 3.5702
C 0.3903 -0.4251 1.1069
C -0.5516 1.4346 -0.2839
S -3.1032 0.1324 -2.6885
H -2.1298 0.0697 0.0825
C 2.3303 0.1521 2.3744
C 3.3467 -1.4683 3.7931
N -0.8270 -1.3559 -2.3792
N -0.8707 0.0132 -4.2318
H -0.3473 -1.1393 0.7680
N 2.3300 1.4124 1.8578
C 3.3456 -0.1973 3.2949
N 1.4042 1.7610 1.0193
H 2.3437 -3.3878 3.7590
O -3.7567 -0.9305 -1.9976
H 4.0929 -1.7970 4.5012
H -2.7508 2.7370 -2.9295

Structure: O=S(=O)(c1nnsn1)[C@H](O)/C=C/c1cc2ncccc2nn1